Computed bond dissociation enthalpies (isolated molecules, 298.15 K, from a machine-learned potential, ±0.6 kcal/mol)

O=CC1CCNC1Cc1ncc[nH]1:

{"bond": "C-C", "radicals_formed": "formyl radical, [CH]=O + [CH]1CCNC1Cc1ncc[nH]1", "bond_dissociation_enthalpy_kcal_per_mol": 81.8}
{"bond": "C-C", "radicals_formed": "O=CC1[CH]NCC1 + [CH2]c1ncc[nH]1", "bond_dissociation_enthalpy_kcal_per_mol": 72.9}
{"bond": "C-C", "radicals_formed": "[CH2]C1NCCC1C=O + [c]1ncc[nH]1", "bond_dissociation_enthalpy_kcal_per_mol": 114.1}
{"bond": "C-H", "radicals_formed": "O=[C]C1CCNC1Cc1ncc[nH]1 + hydrogen atom, [H]", "bond_dissociation_enthalpy_kcal_per_mol": 89.6}
{"bond": "C-H", "radicals_formed": "O=C[C]1CCNC1Cc1ncc[nH]1 + hydrogen atom, [H]", "bond_dissociation_enthalpy_kcal_per_mol": 88.7}
{"bond": "C-H", "radicals_formed": "O=CC1[CH]CNC1Cc1ncc[nH]1 + hydrogen atom, [H]", "bond_dissociation_enthalpy_kcal_per_mol": 99.1}
{"bond": "C-H", "radicals_formed": "O=CC1C[CH]NC1Cc1ncc[nH]1 + hydrogen atom, [H]", "bond_dissociation_enthalpy_kcal_per_mol": 91.9}
{"bond": "N-H", "radicals_formed": "O=CC1CC[N]C1Cc1ncc[nH]1 + hydrogen atom, [H]", "bond_dissociation_enthalpy_kcal_per_mol": 93.7}
{"bond": "C-H", "radicals_formed": "O=CC1CCN[C]1Cc1ncc[nH]1 + hydrogen atom, [H]", "bond_dissociation_enthalpy_kcal_per_mol": 90.1}
{"bond": "C-H", "radicals_formed": "O=CC1CCNC1[CH]c1ncc[nH]1 + hydrogen atom, [H]", "bond_dissociation_enthalpy_kcal_per_mol": 88.2}
{"bond": "C-H", "radicals_formed": "O=CC1CCNC1Cc1n[c]c[nH]1 + hydrogen atom, [H]", "bond_dissociation_enthalpy_kcal_per_mol": 117.4}
{"bond": "C-H", "radicals_formed": "O=CC1CCNC1Cc1nc[c][nH]1 + hydrogen atom, [H]", "bond_dissociation_enthalpy_kcal_per_mol": 120.0}
{"bond": "N-H", "radicals_formed": "O=CC1CCNC1CC1=NC=C[N]1 + hydrogen atom, [H]", "bond_dissociation_enthalpy_kcal_per_mol": 97.5}

NC(=O)c1ccccc1C(=O)O:

{"bond": "C-N", "radicals_formed": "amino radical, [NH2] + O=[C]c1ccccc1C(=O)O", "bond_dissociation_enthalpy_kcal_per_mol": 97.3}
{"bond": "C-C", "radicals_formed": "N[C]=O + O=C(O)c1[c]cccc1", "bond_dissociation_enthalpy_kcal_per_mol": 97.5}
{"bond": "C-C", "radicals_formed": "NC(=O)c1[c]cccc1 + O=[C]O", "bond_dissociation_enthalpy_kcal_per_mol": 100.8}
{"bond": "C-O", "radicals_formed": "NC(=O)c1ccccc1[C]=O + hydroxyl radical, [OH]", "bond_dissociation_enthalpy_kcal_per_mol": 108.0}
{"bond": "N-H", "radicals_formed": "[NH]C(=O)c1ccccc1C(=O)O + hydrogen atom, [H]", "bond_dissociation_enthalpy_kcal_per_mol": 112.8}
{"bond": "C-H", "radicals_formed": "NC(=O)c1[c]cccc1C(=O)O + hydrogen atom, [H]", "bond_dissociation_enthalpy_kcal_per_mol": 111.2}
{"bond": "C-H", "radicals_formed": "NC(=O)c1c[c]ccc1C(=O)O + hydrogen atom, [H]", "bond_dissociation_enthalpy_kcal_per_mol": 113.3}
{"bond": "C-H", "radicals_formed": "NC(=O)c1cc[c]cc1C(=O)O + hydrogen atom, [H]", "bond_dissociation_enthalpy_kcal_per_mol": 113.2}
{"bond": "C-H", "radicals_formed": "NC(=O)c1ccc[c]c1C(=O)O + hydrogen atom, [H]", "bond_dissociation_enthalpy_kcal_per_mol": 113.8}
{"bond": "O-H", "radicals_formed": "NC(=O)c1ccccc1C([O])=O + hydrogen atom, [H]", "bond_dissociation_enthalpy_kcal_per_mol": 110.6}